## Conformers, calculated (isolated molecules, atoms numbered as in the SMILES, hydrogens last, ±0.1 kcal/mol)

### N[C@@]12CNC[C@@H](Cl)S[C@H]1[C@@H](N/C(O)=N\O)CN2

conformer,shape,relative energy (kcal/mol)
1,H18-N1-C2-C3 58°; C9-C10-N11-C12 -148°; C10-N11-C12-O13 21°; N11-C12-O13-H29 177°; C12-N14-O15-H30 179°,0.00
2,H18-N1-C2-C3 -46°; C9-C10-N11-C12 175°; C10-N11-C12-O13 -152°; N11-C12-O13-H29 -173°; C12-N14-O15-H30 178°; hydrogen bond N11-H···N1 2.08 Å,1.99
3,H18-N1-C2-C3 75°; C9-C10-N11-C12 -170°; C10-N11-C12-O13 -22°; N11-C12-O13-H29 -179°; C12-N14-O15-H30 -173°; hydrogen bond N4-H···N1 2.23 Å,1.99
4,H18-N1-C2-C3 64°; C9-C10-N11-C12 -165°; C10-N11-C12-O13 -142°; N11-C12-O13-H29 -169°; C12-N14-O15-H30 175°; hydrogen bond N11-H···N1 2.18 Å,2.24
5,H18-N1-C2-C3 -47°; C9-C10-N11-C12 -92°; C10-N11-C12-O13 143°; N11-C12-O13-H29 170°; C12-N14-O15-H30 -178°; hydrogen bond N11-H···N1 2.25 Å,3.38

### N[C@@]12CNC[C@@H](Cl)S[C@H]1[C@H](N/C(O)=N\O)CN2

conformer,shape,relative energy (kcal/mol)
1,H18-N1-C2-C3 -65°; C9-C10-N11-C12 168°; C10-N11-C12-O13 24°; N11-C12-O13-H29 179°; C12-N14-O15-H30 173°,0.00
2,H18-N1-C2-C3 161°; C9-C10-N11-C12 165°; C10-N11-C12-O13 22°; N11-C12-O13-H29 180°; C12-N14-O15-H30 173°,1.00
3,H18-N1-C2-C3 103°; C9-C10-N11-C12 83°; C10-N11-C12-O13 31°; N11-C12-O13-H29 -178°; C12-N14-O15-H30 -178°,1.83
4,H18-N1-C2-C3 -147°; C9-C10-N11-C12 80°; C10-N11-C12-O13 32°; N11-C12-O13-H29 -179°; C12-N14-O15-H30 -179°,2.22